Calculated positions (pm) and forces (nN, ±0.014), a distorted molecule. Atoms in the order of the SMILES, hydrogens last

Cc1ccc(C[C@H](N)Br)cc1

Energy above the relaxed shape: 86 zJ

atom  x (pm)  y (pm)  z (pm)  Fx (nN)  Fy (nN)  Fz (nN)
C1    241.5   42.4    272.8   2.579    -0.866   1.825
C2    165.6   29.1    151.7   -9.584   6.513    -0.598
C3    187.5   -44.3   42.4    2.837    -2.662   -1.109
C4    108.1   -47.9   -71.6   -1.237   0.614    -0.583
C5    -7.2    29.9    -80.9   0.801    -0.871   -0.560
C6    -95.3   24.2    -202.6  0.017    -0.013   -0.022
C7    -209.6  -76.1   -192.4  -0.022   0.024    -0.053
N8    -287.4  -58.5   -76.9   0.017    0.029    -0.003
Br9   -132.2  -263.7  -208.2  0.000    0.000    -0.006
C10   -40.2   112.0   27.0    0.685    0.287    1.469
C11   39.1    115.0   141.2   3.302    -2.584   -0.426
H12   316.1   121.4   263.6   0.095    0.016    0.103
H13   294.3   -51.5   287.6   0.483    0.034    0.588
H14   182.8   63.1    362.2   -0.231   -0.051   -0.343
H15   276.4   -105.8  47.4    0.138    -0.420   -0.576
H16   135.4   -112.4  -154.2  0.027    0.032    0.110
H17   -142.3  121.6   -217.9  0.013    -0.015   -0.003
H18   -36.6   0.7     -291.2  -0.026   0.008    0.021
H19   -271.9  -73.1   -281.2  0.019    -0.004   0.035
H20   -231.8  -62.4   7.4     0.003    -0.024   0.017
H21   -363.2  -124.7  -70.8   -0.019   -0.015   0.005
H22   -128.6  174.2   21.5    -0.039   0.034    0.036
H23   11.4    179.2   223.9   0.142    -0.064   0.069